Bond dissociation enthalpies, computed (gas phase, 298.15 K, machine-learned potential, ±0.5 kcal/mol)

C=Cc1ccc2nc(OC(C)=O)[nH]c2c1:

bond: radicals formed; bond dissociation enthalpy (kcal/mol)
C-C: vinyl radical ([CH]=C) + CC(=O)Oc1nc2cc[c]cc2[nH]1; 116.3
C-O: C=Cc1ccc2n[c][nH]c2c1 + CC([O])=O; 106.3
C-O: C=Cc1ccc2nc([O])[nH]c2c1 + acetyl radical (C[C]=O); 64.7
C-C: C=Cc1ccc2nc(O[C]=O)[nH]c2c1 + methyl radical ([CH3]); 96.1
C-H: [CH]=Cc1ccc2nc(OC(C)=O)[nH]c2c1 + hydrogen atom ([H]); 110.9
C-H: C=[C]c1ccc2nc(OC(C)=O)[nH]c2c1 + hydrogen atom ([H]); 103.4
C-H: C=Cc1[c]cc2nc(OC(C)=O)[nH]c2c1 + hydrogen atom ([H]); 112.5
C-H: C=Cc1c[c]c2nc(OC(C)=O)[nH]c2c1 + hydrogen atom ([H]); 114.5
C-H: [CH2]C(=O)Oc1nc2ccc(C=C)cc2[nH]1 + hydrogen atom ([H]); 98.1
N-H: C=Cc1ccc2c(c1)[N]C(OC(C)=O)=N2 + hydrogen atom ([H]); 96.0
C-H: C=Cc1[c]c2[nH]c(OC(C)=O)nc2cc1 + hydrogen atom ([H]); 113.6

C1=CNC=CN1:

C-H: [C]1=CNC=CN1 + hydrogen atom ([H]); 99.7
N-H: C1=CNC=C[N]1 + hydrogen atom ([H]); 62.5